Proton affinities, calculated (gas phase, 298.15 K, from a machine-learned potential, ±0.5 kcal/mol):

**NC1CSC(C(=O)O)C1**

ion formed: atom; proton affinity (kcal/mol)
[NH3+]C1CSC(C(=O)O)C1: N; 227.0
NC1C[SH+]C(C(=O)O)C1: S; 205.1

**NCc1cccc(N)n1**

NCc1cccc(N)[nH+]1: N; 236.8
Nc1cccc(C[NH3+])n1: N; 230.2
NCc1cccc([NH3+])n1: N; 211.3

**C=CC(O)NC(C)=O**

C=CC(O)NC(C)=[OH+]: O; 210.2

**NC(=O)C=CCC1CC1**

NC(=[OH+])C=CCC1CC1: O; 214.9

**CC(C)(O)C#N**

CC(C)(O)C#[NH+]: N; 188.9
CC(C)([OH2+])C#N: O; 174.9

**CCC#CCC(N)=O**

CCC#CCC(N)=[OH+]: O; 211.7